Computed positions (Å) and forces (eV/Å, ±0.009), distorted molecules. Atoms in the order of the SMILES, hydrogens last

C=C(/C=C/c1ccc(Cl)cc1)Cc1ccccc1

Energy above the relaxed shape: 0.152 eV

33
positions, forces
C -2.052 -0.614 2.957 0.002 -0.001 -0.016
C -1.265 -0.811 1.886 -0.010 0.004 0.006
C -1.600 -0.179 0.615 -0.016 0.006 0.007
C -0.884 -0.303 -0.515 0.001 -0.003 0.001
C -1.192 0.314 -1.806 0.013 -0.002 0.002
C -0.228 0.268 -2.817 -0.009 -0.004 0.001
C -0.453 0.843 -4.061 0.018 0.006 -0.020
C -1.664 1.474 -4.301 0.003 -0.002 -0.005
Cl -1.963 2.194 -5.846 -0.001 -0.001 0.003
C -2.646 1.531 -3.318 -0.026 0.023 -0.019
C -2.407 0.953 -2.082 0.011 -0.014 0.015
C -0.037 -1.678 1.979 0.011 0.012 0.030
C 1.268 -0.924 1.831 -0.030 -0.037 -0.021
C 1.461 0.302 2.464 0.000 0.021 0.010
C 2.668 0.980 2.342 0.033 0.020 -0.001
C 3.701 0.441 1.582 -0.089 0.013 0.042
C 3.517 -0.781 0.947 -2.682 1.471 2.034
C 2.309 -1.457 1.073 -0.072 0.042 0.054
H -1.830 -1.074 3.910 0.001 -0.001 0.003
H -2.936 0.007 2.894 0.005 0.002 0.001
H -2.495 0.434 0.621 0.005 -0.005 0.004
H 0.029 -0.886 -0.494 0.004 0.004 -0.006
H 0.717 -0.222 -2.623 0.000 -0.001 0.000
H 0.299 0.806 -4.836 -0.013 -0.001 0.013
H -3.586 2.020 -3.529 0.010 -0.007 0.006
H -3.183 0.991 -1.331 -0.003 0.000 0.001
H -0.048 -2.185 2.946 -0.005 0.002 -0.005
H -0.082 -2.458 1.216 0.003 -0.011 -0.015
H 0.656 0.732 3.047 0.004 -0.003 -0.005
H 2.801 1.932 2.837 -0.008 0.001 0.003
H 4.638 0.971 1.483 -0.003 -0.007 -0.002
H 4.249 -1.175 0.399 2.833 -1.521 -2.118
H 2.169 -2.407 0.573 0.007 -0.005 -0.002

ClC#CCC1CC1

Energy above the relaxed shape: 2.374 eV

14
positions, forces
Cl -3.290 -0.003 -2.370 -0.001 0.000 0.006
C -1.742 -0.157 -1.854 -0.024 0.005 -0.030
C -0.600 -0.273 -1.487 0.086 0.028 -0.069
C 0.779 -0.407 -1.020 0.579 0.607 -0.681
C 0.962 -0.059 0.445 1.940 0.502 -3.696
C -0.187 -0.297 1.165 2.978 -4.053 10.871
C 0.165 1.038 1.083 -0.416 3.858 -1.770
H 1.107 -1.434 -1.193 -0.005 -0.010 0.073
H 1.416 0.237 -1.629 0.007 -0.074 -0.200
H 1.987 -0.155 0.775 -0.280 -0.437 0.341
H -1.004 -0.843 1.089 -3.675 -1.801 -1.476
H 0.232 -0.741 2.427 -1.340 0.952 -3.275
H 0.662 1.672 1.802 -0.319 -0.388 0.379
H -0.583 1.524 0.475 0.471 0.811 -0.470

CO[C@](O)(CC(F)(F)F)c1ccc(N)cc1

Energy above the relaxed shape: 0.588 eV

28
positions, forces
C 1.031 1.265 2.167 -0.745 1.730 -1.723
O 0.926 -0.076 1.860 -0.007 -1.616 0.218
C -0.196 -0.482 1.139 -0.727 0.900 -1.742
O -1.428 -0.106 1.736 0.998 -1.669 2.293
C -0.078 -1.987 0.936 -1.166 -0.209 1.762
C 0.093 -2.782 2.237 1.826 -0.348 -2.018
F -0.675 -2.362 3.210 -0.827 -0.061 0.903
F 1.357 -2.760 2.666 0.239 0.486 0.385
F -0.114 -4.086 1.989 -0.885 -0.058 0.219
C -0.263 0.149 -0.272 2.511 -1.004 1.747
C 0.933 0.191 -0.971 2.091 0.775 -1.315
C 0.996 0.811 -2.245 -0.710 -1.151 1.152
C -0.200 1.262 -2.812 0.645 0.746 -0.415
N -0.145 1.795 -4.107 -1.629 0.011 -0.037
C -1.386 1.217 -2.082 1.583 -0.638 0.442
C -1.381 0.666 -0.808 -2.286 0.482 -0.312
H 1.091 1.858 1.215 0.206 -0.302 0.715
H 0.140 1.634 2.655 -0.108 0.036 0.497
H 1.915 1.426 2.743 0.415 -0.049 0.403
H -1.392 -0.623 2.601 -0.572 1.242 -1.484
H 0.701 -2.260 0.280 0.998 -0.107 -0.557
H -1.003 -2.332 0.497 -0.275 0.003 -0.146
H 1.931 -0.134 -0.548 -1.526 0.163 -0.229
H 1.909 0.837 -2.828 0.017 0.063 0.179
H -0.904 2.429 -4.336 0.182 -0.341 0.137
H 0.708 2.191 -4.408 0.911 0.144 0.026
H -2.259 1.603 -2.489 -1.480 0.626 -0.681
H -2.296 0.625 -0.208 0.320 0.145 -0.418

CCC[C@H](CC=O)[S@](C)=O

Energy above the relaxed shape: 1.348 eV

24
positions, forces
C -1.800 0.035 -2.966 1.638 -3.222 -3.558
C -1.157 -0.560 -1.691 0.395 4.688 -2.965
C -0.244 0.516 -1.179 1.286 -1.754 3.302
C 0.471 0.044 0.204 -0.738 -0.201 -1.937
C -0.476 -0.056 1.376 -2.082 0.251 -1.286
C -0.341 -1.323 2.159 -3.042 2.360 2.163
O 0.468 -2.158 2.018 1.921 -2.057 -0.596
S 1.805 1.205 0.534 0.554 -0.490 0.577
C 2.517 0.265 1.934 3.828 0.657 -2.231
O 1.227 2.439 1.129 -0.175 -0.157 -0.063
H -1.020 0.285 -3.831 -1.140 -0.334 2.126
H -2.381 0.882 -2.858 -1.123 1.710 0.681
H -2.425 -0.736 -3.543 0.538 0.923 1.102
H -1.868 -0.811 -1.036 -2.814 -0.814 2.615
H -0.636 -1.391 -1.921 1.865 -2.780 -0.856
H 0.550 0.713 -1.834 1.079 0.091 -1.266
H -0.679 1.451 -0.974 -1.084 1.090 0.177
H 0.948 -0.948 -0.002 -0.214 0.788 0.255
H -0.436 0.853 1.973 0.388 -0.033 0.562
H -1.599 0.023 1.051 1.816 -0.470 0.304
H -1.132 -1.384 3.009 0.857 -0.143 -0.961
H 3.475 0.856 2.187 -1.615 -0.721 -0.108
H 2.904 -0.733 1.597 -0.803 0.776 0.309
H 1.861 0.249 2.729 -1.336 -0.158 1.652

C=CN[C@H](C=C)B(O)O

Energy above the relaxed shape: 0.252 eV

19
positions, forces
C -1.208 1.591 1.655 0.518 0.604 1.327
C -0.075 0.922 1.866 0.862 -0.450 -0.061
N 0.542 0.014 0.992 -0.302 -0.947 0.048
C -0.288 -0.534 -0.068 -1.144 0.927 -1.053
C 0.326 -1.717 -0.765 -0.631 -0.466 0.117
C 1.579 -2.154 -0.602 -0.505 1.430 0.491
B -0.427 0.592 -1.241 1.690 -0.008 1.283
O 0.523 1.560 -1.394 0.716 -0.294 1.162
O -1.414 0.517 -2.105 -1.757 0.389 -2.016
H -1.468 2.353 2.389 -0.100 -0.275 -0.281
H -1.842 1.452 0.826 -0.545 -0.140 -0.819
H 0.556 1.072 2.741 -0.395 0.259 -0.063
H 0.987 -0.764 1.478 0.019 0.473 0.130
H -1.351 -0.766 0.266 1.185 -0.040 -0.145
H -0.365 -2.256 -1.444 0.505 0.363 0.530
H 2.279 -1.567 -0.007 -0.058 -0.405 -0.062
H 1.907 -3.012 -1.108 0.533 -0.884 -0.542
H 1.157 1.476 -0.641 -0.646 0.172 -0.868
H -1.380 1.196 -2.813 0.053 -0.706 0.823

CO[C@](O)(C#N)Cc1ccco1

Energy above the relaxed shape: 7.473 eV

21
positions, forces
C 0.630 2.221 -1.558 5.979 -2.589 -2.220
O -0.019 1.163 -0.995 -1.393 2.013 1.351
C 0.455 -0.035 -1.283 -4.836 -3.564 0.157
O 1.637 -0.383 -0.888 4.467 -0.332 1.620
C 0.300 -0.329 -2.690 -0.445 -0.611 -8.106
N 0.118 -0.478 -3.891 0.850 0.659 6.136
C -0.646 -0.984 -0.643 30.367 -5.552 12.101
C -0.587 -1.045 0.846 -7.755 4.016 -1.127
C -1.636 -0.506 1.644 8.200 -2.583 3.070
C -0.951 -0.517 2.968 -2.412 1.137 2.333
C 0.337 -0.962 2.789 -1.261 1.693 7.601
O 0.409 -1.223 1.589 7.513 -3.359 -6.280
H 0.652 2.222 -2.659 -0.369 -0.286 0.209
H 0.257 3.065 -1.246 -2.206 4.326 1.832
H 1.789 2.211 -1.267 -2.273 0.057 -0.418
H 1.710 -0.482 0.081 -0.338 0.107 -0.719
H -0.248 -2.242 -0.784 -0.786 3.448 -0.674
H -1.354 -0.994 -0.943 -27.379 0.503 -11.276
H -2.569 -0.270 1.523 -4.884 1.288 -1.221
H -1.417 -0.218 4.003 0.983 -0.587 -2.345
H 1.231 -1.112 3.537 -2.024 0.217 -2.024